Computed reaction thermochemistry (isolated molecules, 298.15 K, ±3 kJ/mol):

reaction: type, heat of reaction (kJ/mol), Gibbs energy of reaction (kJ/mol)
FCC1OC1c1ccc(C(F)(F)F)cc1 + ClCl = FCC1OC1c1ccc(C(F)(F)F)cc1Cl + Cl: chlorination of the aromatic ring, -119.3, -116.0
FCC1OC1c1ccc(C(F)(F)F)cc1 + C = CC1OC1c1ccc(C(F)(F)F)cc1 + CF: exchange of groups with methane, 11.8, 6.0
FCC1OC1c1ccc(C(F)(F)F)cc1 + C = Cc1ccc(C2OC2CF)cc1 + FC(F)F: exchange of groups with methane, 21.9, 10.5
FCC1OC1c1ccc(C(F)(F)F)cc1 + O = OC(CF)C(O)c1ccc(C(F)(F)F)cc1: opening of the epoxide with water, -96.2, -48.6
FCC1OC1c1ccc(C(F)(F)F)cc1 + O[N+](=O)[O-] = O=[N+]([O-])c1cc(C(F)(F)F)ccc1C1OC1CF + O: nitration of the aromatic ring with nitric acid, -112.1, -104.3
FCC1OC1c1ccc(C(F)(F)F)cc1 + O[N+](=O)[O-] = O=[N+]([O-])c1cc(C2OC2CF)ccc1C(F)(F)F + O: nitration of the aromatic ring with nitric acid, -90.1, -82.8
FCC1OC1c1ccc(C(F)(F)F)cc1 + ClCl = FCC1OC1c1ccc(C(F)(F)F)c(Cl)c1 + Cl: chlorination of the aromatic ring, -108.2, -105.0
FCC1OC1c1ccc(C(F)(F)F)cc1 + ClCl = FCC1OC1(Cl)c1ccc(C(F)(F)F)cc1 + Cl: chlorination of a saturated carbon, -120.6, -117.4
Fc1ccc(C2OC2CCl)cc1 = C=C1OC1c1ccc(F)cc1 + Cl: loss of hydrogen chloride, 83.8, 39.2
Fc1ccc(C2OC2CCl)cc1 + C = CC1OC1c1ccc(F)cc1 + CCl: exchange of groups with methane, 10.8, 4.8
Fc1ccc(C2OC2CCl)cc1 + ClCl = Fc1ccc(C2OC2CCl)c(Cl)c1 + Cl: chlorination of the aromatic ring, -118.7, -115.4
Fc1ccc(C2OC2CCl)cc1 + O[N+](=O)[O-] = O=[N+]([O-])c1cc(F)ccc1C1OC1CCl + O: nitration of the aromatic ring with nitric acid, -112.6, -102.9
Fc1ccc(C2OC2CCl)cc1 + O = OCC1OC1c1ccc(F)cc1 + Cl: exchange of chlorine for hydroxyl, 16.7, 19.6
Fc1ccc(C2OC2CCl)cc1 + ClCl = Fc1ccc(C2OC2CCl)cc1Cl + Cl: chlorination of the aromatic ring, -109.4, -105.1
Fc1ccc(C2OC2CCl)cc1 + O = OC(CCl)C(O)c1ccc(F)cc1: opening of the epoxide with water, -94.0, -47.3
Fc1ccc(C2OC2CCl)cc1 + O[N+](=O)[O-] = O=[N+]([O-])c1cc(C2OC2CCl)ccc1F + O: nitration of the aromatic ring with nitric acid, -94.0, -86.0
N#CC1OC1CF + C = C#N + CC1OC1CF: exchange of groups with methane, 9.0, 6.4
N#CC1OC1CF + C = CC1OC1C#N + CF: exchange of groups with methane, 8.6, 3.4
N#CC1OC1CF + O = NC(=O)C1OC1CF: addition of water to the C≡N bond, -96.2, -49.6
N#CC1OC1CF + ClCl = N#CC1(Cl)OC1CF + Cl: chlorination of a saturated carbon, -104.8, -103.4
N#CC1OC1CF + O = N#CC(O)C(O)CF: opening of the epoxide with water, -101.5, -55.2
N#CC1OC1CF + ClCl = N#CC1OC1(Cl)CF + Cl: chlorination of a saturated carbon, -120.8, -117.9
N#CC1OC1[SiH3] + C = C#N + CC1OC1[SiH3]: exchange of groups with methane, 10.1, 8.7
N#CC1OC1[SiH3] + ClCl = N#CC1(Cl)OC1[SiH3] + Cl: chlorination of a saturated carbon, -108.3, -106.3
N#CC1OC1[SiH3] + O = NC(=O)C1OC1[SiH3]: addition of water to the C≡N bond, -99.2, -51.5
N#CC1OC1[SiH3] + O = N#CC(O)C(O)[SiH3]: opening of the epoxide with water, -90.5, -45.6
N#CC1OC1[SiH3] + ClCl = N#CC1OC1([SiH3])Cl + Cl: chlorination of a saturated carbon, -125.2, -122.9
N#CCC1OC1F + C = CC#N + CC1OC1F: exchange of groups with methane, -5.7, -10.6
N#CCC1OC1F + O = N#CCC(O)C(O)F: opening of the epoxide with water, -119.5, -73.7
N#CCC1OC1F + O = NC(=O)CC1OC1F: addition of water to the C≡N bond, -83.0, -35.7
N#CCC1OC1F + C = C#N + CCC1OC1F: exchange of groups with methane, 27.9, 26.3
N#CCC1OC1F + ClCl = N#CC(Cl)C1OC1F + Cl: chlorination of a saturated carbon, -91.9, -89.7
N#CCC1OC1F + ClCl = N#CCC1OC1(F)Cl + Cl: chlorination of a saturated carbon, -115.3, -112.3
N#Cc1ccc(C2OC2CF)cc1 + O = N#Cc1ccc(C(O)C(O)CF)cc1: opening of the epoxide with water, -96.6, -49.0
N#Cc1ccc(C2OC2CF)cc1 + C = CC1OC1c1ccc(C#N)cc1 + CF: exchange of groups with methane, 10.9, 5.6
N#Cc1ccc(C2OC2CF)cc1 + ClCl = N#Cc1ccc(C2(Cl)OC2CF)cc1 + Cl: chlorination of a saturated carbon, -120.3, -116.9
N#Cc1ccc(C2OC2CF)cc1 + O[N+](=O)[O-] = N#Cc1ccc(C2OC2CF)cc1[N+](=O)[O-] + O: nitration of the aromatic ring with nitric acid, -96.3, -89.4
N#Cc1ccc(C2OC2CF)cc1 + ClCl = N#Cc1ccc(C2OC2CF)c(Cl)c1 + Cl: chlorination of the aromatic ring, -118.3, -115.0
N#Cc1ccc(C2OC2CF)cc1 + O[N+](=O)[O-] = N#Cc1ccc(C2OC2CF)c([N+](=O)[O-])c1 + O: nitration of the aromatic ring with nitric acid, -109.4, -101.6
N#Cc1ccc(C2OC2CF)cc1 + ClCl = N#Cc1ccc(C2OC2C(F)Cl)cc1 + Cl: chlorination of a saturated carbon, -126.1, -122.1
N#Cc1ccc(C2OC2CF)cc1 + C = C#N + Cc1ccc(C2OC2CF)cc1: exchange of groups with methane, 36.0, 31.0
N#Cc1ccc(C2OC2S)cc1 + ClCl = N#Cc1ccc(C2(Cl)OC2S)cc1 + Cl: chlorination of a saturated carbon, -125.1, -120.7
N#Cc1ccc(C2OC2S)cc1 + O[N+](=O)[O-] = N#Cc1ccc(C2OC2S)cc1[N+](=O)[O-] + O: nitration of the aromatic ring with nitric acid, -97.9, -90.9
N#Cc1ccc(C2OC2S)cc1 + O = NC(=O)c1ccc(C2OC2S)cc1: addition of water to the C≡N bond, -75.5, -27.6
N#Cc1ccc(C2OC2S)cc1 + O = N#Cc1ccc(C(O)C(O)S)cc1: opening of the epoxide with water, -96.1, -49.4
N#Cc1ccc(C2OC2S)cc1 + ClCl = N#Cc1ccc(C2OC2(S)Cl)cc1 + Cl: chlorination of a saturated carbon, -117.9, -114.4
N#Cc1ccc(C2OC2S)cc1 + ClCl = N#Cc1ccc(C2OC2S)c(Cl)c1 + Cl: chlorination of the aromatic ring, -117.8, -113.6
N#Cc1ccc(C2OC2S)cc1 + C = C#N + Cc1ccc(C2OC2S)cc1: exchange of groups with methane, 34.3, 31.1
N#Cc1ccc(C2OC2S)cc1 + ClCl = N#Cc1ccc(C2OC2S)cc1Cl + Cl: chlorination of the aromatic ring, -115.0, -112.2
NC(=O)C1OC1C1CC1 + O = NC(=O)C(O)C(O)C1CC1: opening of the epoxide with water, -98.4, -51.5
NC(=O)C1OC1C1CC1 + C = CC1OC1C1CC1 + NC=O: exchange of groups with methane, 35.3, 25.1
NC(=O)C1OC1C1CC1 + O = N + O=C(O)C1OC1C1CC1: hydrolysis of the C(=O)-N bond, 19.3, 20.6
NC(=O)C1OC1C1CC1 + ClCl = NC(=O)C1OC1C1CC1Cl + Cl: chlorination of a saturated carbon, -116.0, -114.1
NC(=O)C1OC1C1CC1 + [H][H] = CC(C)C1OC1C(N)=O: opening of the three-membered ring with hydrogen, -159.0, -126.8
NC(=O)C1OC1C1CC1 + ClCl = NC(=O)C1OC1C1(Cl)CC1 + Cl: chlorination of a saturated carbon, -118.8, -116.0
NC(=O)C1OC1C1CC1 + [H][H] = CCCC1OC1C(N)=O: opening of the three-membered ring with hydrogen, -148.3, -116.6